# Bond lengths and angles of C=CCC(=O)[C@@H](O)C(=O)O (computed, isolated molecules, atoms numbered as in the SMILES, hydrogens last)

bond: length (Å)
C1=C2: 1.331
C2-C3: 1.506
C3-C4: 1.504
C4=O5: 1.212
C4-C6: 1.533
C6-O7: 1.402
C6-C8: 1.534
C8=O9: 1.200
C8-O10: 1.329

angle: value (degrees)
C1-C2-C3: 123.4
C2-C3-C4: 110.6
C3-C4-O5: 123.8
C3-C4-C6: 118.9
O5-C4-C6: 117.2
C4-C6-O7: 109.4
C4-C6-C8: 111.0
O7-C6-C8: 110.6
C6-C8-O9: 122.8
C6-C8-O10: 113.7
O9-C8-O10: 123.5